## Bond strengths, calculated (gas phase, 298.15 K, ±0.02 eV)

### CC(=O)CCCC(Br)c1ccco1

bond: radicals formed | bond dissociation enthalpy (eV)
C-Br: CC(=O)CCC[CH]c1ccco1 + [Br] | 2.360
C-C: [CH2]CCC(C)=O + Br[CH]c1ccco1 | 3.348
C-C: C[C]=O + [CH2]CCC(Br)c1ccco1 | 3.635
C-C: [CH2]C(C)=O + [CH2]CC(Br)c1ccco1 | 3.671
C-C: [CH3] + O=[C]CCCC(Br)c1ccco1 | 3.686
C-H: CC(=O)CCC[C](Br)c1ccco1 + [H] | 3.694
C-C: [CH2]CC(C)=O + [CH2]C(Br)c1ccco1 | 3.821
C-H: CC(=O)[CH]CCC(Br)c1ccco1 + [H] | 3.987
C-H: [CH2]C(=O)CCCC(Br)c1ccco1 + [H] | 4.180
C-H: CC(=O)CC[CH]C(Br)c1ccco1 + [H] | 4.197
C-H: CC(=O)C[CH]CC(Br)c1ccco1 + [H] | 4.240
C-C: CC(=O)CCC[CH]Br + [c]1ccco1 | 4.766
C-H: CC(=O)CCCC(Br)c1cc[c]o1 + [H] | 5.199
C-H: CC(=O)CCCC(Br)c1c[c]co1 + [H] | 5.205
C-H: CC(=O)CCCC(Br)c1[c]cco1 + [H] | 5.215

### CCc1cccc(CO)c1C(=O)O

C-C: [CH3] + [CH2]c1cccc(CO)c1C(=O)O | 3.390
C-H: CCc1cccc([CH]O)c1C(=O)O + [H] | 3.601
C-O: [CH2]c1cccc(CC)c1C(=O)O + [OH] | 3.652
C-H: C[CH]c1cccc(CO)c1C(=O)O + [H] | 3.873
C-C: CCc1ccc[c]c1C(=O)O + [CH2]O | 4.300
C-C: [CH2]C + O=C(O)c1[c]cccc1CO | 4.343
C-H: [CH2]Cc1cccc(CO)c1C(=O)O + [H] | 4.393
C-C: CCc1[c]c(CO)ccc1 + O=[C]O | 4.530
C-O: CCc1cccc(CO)c1[C]=O + [OH] | 4.627
O-H: CCc1cccc(C[O])c1C(=O)O + [H] | 4.645
O-H: CCc1cccc(CO)c1C([O])=O + [H] | 4.714
C-H: CCc1c[c]cc(CO)c1C(=O)O + [H] | 4.884
C-H: CCc1[c]ccc(CO)c1C(=O)O + [H] | 4.895
C-H: CCc1cc[c]c(CO)c1C(=O)O + [H] | 4.919

### C[Si](C)(C)C(=O)C=O

C-C: C[Si](C)(C)[C]=O + [CH]=O | 2.795
C-Si: C[Si](C)C + O=[C]C=O | 3.353
C-H: C[Si](C)(C)C(=O)[C]=O + [H] | 3.617
C-Si: [CH3] + C[Si](C)C(=O)C=O | 3.885
C-H: [CH2][Si](C)(C)C(=O)C=O + [H] | 4.368